Computed tautomeric equilibria (isolated molecules, 298.15 K, from a machine-learned potential, ±0.7 kcal/mol)

tautomer A,tautomer B,ΔH (A to B) (kcal/mol),ΔG (A to B) (kcal/mol),B at equilibrium (%)
C=C(O)C1=CCCCC1c1ccc(OC)cc1,COc1ccc(C2CCC=CC2C(C)=O)cc1,-8.1,-8.9,>99
COc1ccc(C2CCCC=C2C(C)=O)cc1,COc1ccc(C2CCC=CC2C(C)=O)cc1,3.2,2.9,<1
C=C(O)C1C=CCCC1c1ccc(OC)cc1,COc1ccc(C2CCC=CC2C(C)=O)cc1,-11.7,-12.1,>99
COc1ccc(C2CCC=CC2=C(C)O)cc1,COc1ccc(C2CCC=CC2C(C)=O)cc1,-6.0,-6.2,>99
COc1ccc(C2CCC=CC2C=C(O)O)cc1,COc1ccc(C2CCC=CC2CC(=O)O)cc1,-23.7,-24.1,>99